Bond strengths, calculated (gas phase, 298.15 K, some bonds left out, from a machine-learned potential, ±2 kJ/mol)

C=CN(C(=O)O)C(C)(C)C:

{"bond": "C-N", "radicals_formed": "C=C[N]C(=O)O + C[C](C)C", "bond_dissociation_enthalpy_kj_per_mol": 290.2}
{"bond": "C-N", "radicals_formed": "C=C[N]C(C)(C)C + O=[C]O", "bond_dissociation_enthalpy_kj_per_mol": 324.4}
{"bond": "C-C", "radicals_formed": "C=CN([C](C)C)C(=O)O + [CH3]", "bond_dissociation_enthalpy_kj_per_mol": 328.8}
{"bond": "C-N", "radicals_formed": "[CH]=C + CC(C)(C)[N]C(=O)O", "bond_dissociation_enthalpy_kj_per_mol": 405.8}
{"bond": "C-H", "radicals_formed": "[CH2]C(C)(C)N(C=C)C(=O)O + [H]", "bond_dissociation_enthalpy_kj_per_mol": 427.2}
{"bond": "C-H", "radicals_formed": "C=[C]N(C(=O)O)C(C)(C)C + [H]", "bond_dissociation_enthalpy_kj_per_mol": 434.4}
{"bond": "C-O", "radicals_formed": "C=CN([C]=O)C(C)(C)C + [OH]", "bond_dissociation_enthalpy_kj_per_mol": 435.0}
{"bond": "C-H", "radicals_formed": "[CH]=CN(C(=O)O)C(C)(C)C + [H]", "bond_dissociation_enthalpy_kj_per_mol": 469.6}

C=CN(C(=O)O)c1ccc(OC)cc1:

{"bond": "C-O", "radicals_formed": "C=CN(C(=O)O)c1ccc([O])cc1 + [CH3]", "bond_dissociation_enthalpy_kj_per_mol": 273.6}
{"bond": "C-N", "radicals_formed": "C=C[N]c1ccc(OC)cc1 + O=[C]O", "bond_dissociation_enthalpy_kj_per_mol": 330.2}
{"bond": "C-N", "radicals_formed": "[CH]=C + COc1ccc([N]C(=O)O)cc1", "bond_dissociation_enthalpy_kj_per_mol": 384.9}
{"bond": "C-N", "radicals_formed": "C=C[N]C(=O)O + COc1cc[c]cc1", "bond_dissociation_enthalpy_kj_per_mol": 390.0}
{"bond": "C-H", "radicals_formed": "[CH2]Oc1ccc(N(C=C)C(=O)O)cc1 + [H]", "bond_dissociation_enthalpy_kj_per_mol": 409.3}
{"bond": "C-O", "radicals_formed": "C=CN(C(=O)O)c1cc[c]cc1 + C[O]", "bond_dissociation_enthalpy_kj_per_mol": 427.9}
{"bond": "C-O", "radicals_formed": "C=CN([C]=O)c1ccc(OC)cc1 + [OH]", "bond_dissociation_enthalpy_kj_per_mol": 454.7}
{"bond": "C-H", "radicals_formed": "C=[C]N(C(=O)O)c1ccc(OC)cc1 + [H]", "bond_dissociation_enthalpy_kj_per_mol": 469.2}
{"bond": "C-H", "radicals_formed": "C=CN(C(=O)O)c1c[c]c(OC)cc1 + [H]", "bond_dissociation_enthalpy_kj_per_mol": 476.2}
{"bond": "C-H", "radicals_formed": "C=CN(C(=O)O)c1[c]cc(OC)cc1 + [H]", "bond_dissociation_enthalpy_kj_per_mol": 478.4}
{"bond": "C-H", "radicals_formed": "[CH]=CN(C(=O)O)c1ccc(OC)cc1 + [H]", "bond_dissociation_enthalpy_kj_per_mol": 478.9}

C=CN(C(N)=O)C(=O)O:

{"bond": "C-N", "radicals_formed": "C=C[N]C(=O)O + N[C]=O", "bond_dissociation_enthalpy_kj_per_mol": 341.4}
{"bond": "C-N", "radicals_formed": "C=C[N]C(N)=O + O=[C]O", "bond_dissociation_enthalpy_kj_per_mol": 346.0}
{"bond": "C-N", "radicals_formed": "C=CN([C]=O)C(=O)O + [NH2]", "bond_dissociation_enthalpy_kj_per_mol": 421.9}
{"bond": "C-O", "radicals_formed": "C=CN([C]=O)C(N)=O + [OH]", "bond_dissociation_enthalpy_kj_per_mol": 449.8}
{"bond": "C-H", "radicals_formed": "C=[C]N(C(N)=O)C(=O)O + [H]", "bond_dissociation_enthalpy_kj_per_mol": 451.6}
{"bond": "C-N", "radicals_formed": "[CH]=C + NC(=O)[N]C(=O)O", "bond_dissociation_enthalpy_kj_per_mol": 452.3}
{"bond": "C-H", "radicals_formed": "[CH]=CN(C(N)=O)C(=O)O + [H]", "bond_dissociation_enthalpy_kj_per_mol": 463.1}
{"bond": "O-H", "radicals_formed": "C=CN(C(N)=O)C([O])=O + [H]", "bond_dissociation_enthalpy_kj_per_mol": 471.0}
{"bond": "N-H", "radicals_formed": "C=CN(C([NH])=O)C(=O)O + [H]", "bond_dissociation_enthalpy_kj_per_mol": 474.8}

C=CN(CCl)C(=O)O:

{"bond": "C-N", "radicals_formed": "C=C[N]C(=O)O + [CH2]Cl", "bond_dissociation_enthalpy_kj_per_mol": 325.8}
{"bond": "C-Cl", "radicals_formed": "[CH2]N(C=C)C(=O)O + [Cl]", "bond_dissociation_enthalpy_kj_per_mol": 331.3}
{"bond": "C-N", "radicals_formed": "C=C[N]CCl + O=[C]O", "bond_dissociation_enthalpy_kj_per_mol": 362.1}
{"bond": "C-H", "radicals_formed": "C=CN([CH]Cl)C(=O)O + [H]", "bond_dissociation_enthalpy_kj_per_mol": 409.7}
{"bond": "C-O", "radicals_formed": "C=CN([C]=O)CCl + [OH]", "bond_dissociation_enthalpy_kj_per_mol": 456.7}
{"bond": "C-N", "radicals_formed": "[CH]=C + O=C(O)[N]CCl", "bond_dissociation_enthalpy_kj_per_mol": 456.9}
{"bond": "O-H", "radicals_formed": "C=CN(CCl)C([O])=O + [H]", "bond_dissociation_enthalpy_kj_per_mol": 459.9}
{"bond": "C-H", "radicals_formed": "C=[C]N(CCl)C(=O)O + [H]", "bond_dissociation_enthalpy_kj_per_mol": 463.6}
{"bond": "C-H", "radicals_formed": "[CH]=CN(CCl)C(=O)O + [H]", "bond_dissociation_enthalpy_kj_per_mol": 472.4}

C=CN(N)C(=O)O:

{"bond": "N-N", "radicals_formed": "C=C[N]C(=O)O + [NH2]", "bond_dissociation_enthalpy_kj_per_mol": 255.6}
{"bond": "C-N", "radicals_formed": "C=C[N]N + O=[C]O", "bond_dissociation_enthalpy_kj_per_mol": 314.0}
{"bond": "C-N", "radicals_formed": "[CH]=C + N[N]C(=O)O", "bond_dissociation_enthalpy_kj_per_mol": 346.1}
{"bond": "N-H", "radicals_formed": "C=CN([NH])C(=O)O + [H]", "bond_dissociation_enthalpy_kj_per_mol": 352.0}
{"bond": "C-O", "radicals_formed": "C=CN(N)[C]=O + [OH]", "bond_dissociation_enthalpy_kj_per_mol": 454.2}
{"bond": "O-H", "radicals_formed": "C=CN(N)C([O])=O + [H]", "bond_dissociation_enthalpy_kj_per_mol": 459.5}
{"bond": "C-H", "radicals_formed": "C=[C]N(N)C(=O)O + [H]", "bond_dissociation_enthalpy_kj_per_mol": 470.7}
{"bond": "C-H", "radicals_formed": "[CH]=CN(N)C(=O)O + [H]", "bond_dissociation_enthalpy_kj_per_mol": 471.3}

C=CNC(=O)O:

{"bond": "C-N", "radicals_formed": "C=C[NH] + O=[C]O", "bond_dissociation_enthalpy_kj_per_mol": 370.0}
{"bond": "N-H", "radicals_formed": "C=C[N]C(=O)O + [H]", "bond_dissociation_enthalpy_kj_per_mol": 403.4}
{"bond": "C-O", "radicals_formed": "C=CN[C]=O + [OH]", "bond_dissociation_enthalpy_kj_per_mol": 460.9}
{"bond": "O-H", "radicals_formed": "C=CNC([O])=O + [H]", "bond_dissociation_enthalpy_kj_per_mol": 464.7}
{"bond": "C-N", "radicals_formed": "[CH]=C + [NH]C(=O)O", "bond_dissociation_enthalpy_kj_per_mol": 467.0}
{"bond": "C-H", "radicals_formed": "C=[C]NC(=O)O + [H]", "bond_dissociation_enthalpy_kj_per_mol": 467.6}
{"bond": "C-H", "radicals_formed": "[CH]=CNC(=O)O + [H]", "bond_dissociation_enthalpy_kj_per_mol": 473.0}